Conformers of CC(C)(C)[C@@H]1C(=O)OC[C@@H]1S(C)(=O)=O (computed, isolated molecules, atoms numbered as in the SMILES, hydrogens last, ±0.1 kcal/mol)

conformer: shape | energy above the lowest (kcal/mol)
- 1: C1-C2-C5-C6 176°; C9-C10-S11-C12 -61° | 0.00
- 2: C1-C2-C5-C6 54°; C9-C10-S11-C12 57° | 2.81
- 3: C1-C2-C5-C6 -56°; C9-C10-S11-C12 171° | 3.24
- 4: C1-C2-C5-C6 -66°; C9-C10-S11-C12 164° | 4.24
- 5: C1-C2-C5-C6 62°; C9-C10-S11-C12 -57° | 6.25